# Proton affinities, computed (isolated molecules, 298.15 K, ±2 kJ/mol)

## NC(N)C(=O)OCC=O

ion formed: atom | proton affinity (kJ/mol)
- NC([NH3+])C(=O)OCC=O: N | 937.9

## N#CCOC(=O)NCC(=O)O

- N#CCOC(=[OH+])NCC(=O)O: O | 844.2
- [NH+]#CCOC(=O)NCC(=O)O: N | 770.8